## Computed isomers (gas phase, 298.15 K)

### C5H7NO4 (±0.2 kcal/mol)

isomer: relative enthalpy (kcal/mol)
O=C[C@H](N[C@H]1CO1)C(=O)O: 0.0
O=C[C@H](N[C@@H]1CO1)C(=O)O: 0.8

### C5H7BrO4 (±0.5 kcal/mol)

COC(=O)C[C@H](Br)C(=O)O: 0.0
O=C(O)CC(=O)C[C@H](O)Br: 3.9
CC(=O)OCOC(=O)CBr: 7.8
COC(=O)CC(=O)OCBr: 12.2
CC(=O)COC(=O)OCBr: 16.8